Conformers of C#C[C@@H](C=C)N/C=C\C(F)(F)F, calculated (gas phase, atoms numbered as in the SMILES, hydrogens last, from a machine-learned potential, ±0.004 eV)

| conformer | shape | relative energy (eV) |
| --- | --- | --- |
| 1 | C2-C3-C4-C5 0°; C2-C3-N6-C7 -63°; C3-N6-C7-C8 157°; C7-C8-C9-F10 109° | 0.000 |
| 2 | C2-C3-C4-C5 126°; C2-C3-N6-C7 -49°; C3-N6-C7-C8 -159°; C7-C8-C9-F10 149° | 0.025 |
| 3 | C2-C3-C4-C5 136°; C2-C3-N6-C7 76°; C3-N6-C7-C8 -156°; C7-C8-C9-F10 130° | 0.028 |
| 4 | C2-C3-C4-C5 -123°; C2-C3-N6-C7 171°; C3-N6-C7-C8 160°; C7-C8-C9-F10 -12° | 0.041 |
| 5 | C2-C3-C4-C5 113°; C2-C3-N6-C7 47°; C3-N6-C7-C8 157°; C7-C8-C9-F10 118° | 0.070 |